Isomers (calculated, isolated molecules, 298.15 K)

**C6H7F3O (±0.009 eV)**

isomer	ΔH relative to the lowest isomer listed (eV)
O=C1[C@@H](C(F)F)CC[C@H]1F	0.040
O=C1[C@H](F)CC[C@H]1C(F)F	0.000

**C8H14FN (±0.009 eV)**

isomer	ΔH relative to the lowest isomer listed (eV)
C=C[C@H](CN)C[C@H](F)C=C	0.022
C=C[C@H](CN)C[C@@H](F)C=C	0.000

**C3H5ClO3 (±0.014 eV)**

isomer	ΔH relative to the lowest isomer listed (eV)
O=C(CCl)OCO	0.373
O=C(O)[C@H](O)CCl	0.000
O=C(O)[C@H](Cl)CO	0.126
O=C(CO)[C@H](O)Cl	0.815
O=C(CCCl)OO	2.569

**C11H22N2 (±0.01 eV)**

isomer	ΔH relative to the lowest isomer listed (eV)
CC[C@]1(C)C[C@H]2NCC[C@H]2CN1C	0.014
CC[C@]1(C)C[C@@H]2NCC[C@H]2CN1C	0.000
CC[C@]1(C)C[C@H]2NCC[C@@H]2CN1C	0.036
CC[C@]1(C)C[C@@H]2NCC[C@@H]2CN1C	0.016

**C8H11N3O3S (±0.011 eV)**

isomer	ΔH relative to the lowest isomer listed (eV)
CC(=O)[C@H]1CC[C@H]1S(=O)(=O)c1ncn[nH]1	0.131
CC(=O)[C@H]1CC[C@@H]1S(=O)(=O)c1ncn[nH]1	0.000

**C12H20O2 (±0.03 eV)**

isomer	ΔH relative to the lowest isomer listed (eV)
C=C[C@H](CCO)C[C@H](C=C)CC(C)=O	0.000
C=C[C@H](COC)OC/C=C\C1CCC1	1.727